## Computed geometry (gas phase, Å, at the energy minimum)

### O[C@H]1C=CCC[C@@H]1C(F)(F)F, C7H9F3O

20
O[C@H]1C=CCC[C@@H]1C(F)(F)F C7H9F3O
O 0.8213 -0.4965 2.2448
C 0.4707 0.2747 1.1042
C 1.7511 0.4851 0.3519
C 1.8803 0.3526 -0.9677
C 0.7340 0.0142 -1.8726
C -0.6009 0.2140 -1.1701
C -0.5694 -0.4198 0.2202
C -1.9462 -0.3795 0.8375
F -2.4258 0.8683 0.9233
F -1.9619 -0.8799 2.0891
F -2.8283 -1.0935 0.1309
H 0.0397 -0.6062 2.7899
H 0.0734 1.2464 1.4236
H 2.6048 0.7279 0.9707
H 2.8556 0.4864 -1.4178
H 0.8316 -1.0215 -2.2112
H 0.7757 0.6320 -2.7706
H -0.7995 1.2822 -1.0649
H -1.4127 -0.2124 -1.7577
H -0.2934 -1.4742 0.1466

Rotational constants (GHz): 1.745, 0.902, 0.687

### OCC[C@H]1NC[C@H]2C[C@H]3CCCC[C@]23N1, C12H22N2O

37
OCC[C@H]1NC[C@H]2C[C@H]3CCCC[C@]23N1 C12H22N2O
O -2.5457 -3.7024 -0.8801
C -1.7312 -3.6676 0.2728
C -1.4915 -2.2558 0.7881
C -0.6308 -1.4221 -0.1450
N -1.2795 -1.2609 -1.4415
C -0.3970 -0.5373 -2.3586
C 0.2215 0.7051 -1.7478
C -0.6509 1.9378 -1.3516
C 0.3603 2.1461 -0.2058
C 0.2305 2.6656 1.2038
C 1.6052 2.4003 1.8481
C 2.1054 0.9487 1.7164
C 2.0569 0.3712 0.2859
C 0.6666 0.6444 -0.2581
N -0.3746 -0.1141 0.4459
H -2.1874 -3.0212 -1.4691
H -0.7642 -4.1495 0.0801
H -2.2413 -4.2554 1.0347
H -0.9938 -2.3160 1.7603
H -2.4484 -1.7507 0.9394
H 0.3027 -1.9714 -0.3479
H -2.1140 -0.7037 -1.2809
H 0.3964 -1.2277 -2.6554
H -0.9590 -0.2867 -3.2590
H 1.0593 1.0461 -2.3595
H -0.7551 2.7333 -2.0861
H -1.6289 1.6330 -0.9861
H 1.2260 2.6421 -0.6600
H -0.5627 2.1343 1.7341
H -0.0008 3.7310 1.2462
H 2.3320 3.0619 1.3681
H 1.5903 2.6696 2.9051
H 3.1273 0.8934 2.0943
H 1.5166 0.3109 2.3824
H 2.3069 -0.6928 0.3026
H 2.7974 0.8753 -0.3405
H -0.1446 -0.2150 1.4249

Rotational constants (GHz): 1.133, 0.389, 0.337

### OCC[C@H]1NC[C@H]2C[C@H]3CCCC[C@@]23N1, C12H22N2O

37
OCC[C@H]1NC[C@H]2C[C@H]3CCCC[C@@]23N1 C12H22N2O
O 2.8929 -0.1783 -2.3671
C 1.7334 0.2087 -3.0759
C 0.6374 -0.8490 -3.0596
C 0.0573 -1.1665 -1.6854
N 1.1436 -1.6842 -0.8064
C 0.7018 -2.1775 0.5303
C -0.5947 -1.4580 0.8040
C -1.2853 -0.9724 2.0957
C -1.8067 0.2191 1.2284
C -2.0653 1.5925 1.8181
C -0.7899 2.3028 2.2595
C 0.2599 2.2422 1.1570
C 0.6373 0.7904 0.8782
C -0.5566 -0.0117 0.3273
N -0.6144 0.0158 -1.1286
H 2.5758 -0.5585 -1.5334
H 2.0381 0.3881 -4.1062
H 1.3529 1.1646 -2.6937
H -0.1860 -0.5166 -3.6956
H 1.0335 -1.7689 -3.4954
H -0.7080 -1.9394 -1.8208
H 1.5972 -2.4406 -1.3044
H 1.4729 -1.9274 1.2602
H 0.5722 -3.2632 0.5358
H -1.3831 -1.9405 0.2216
H -2.0288 -1.6294 2.5405
H -0.5841 -0.6478 2.8625
H -2.6836 -0.1257 0.6781
H -2.5510 2.2038 1.0518
H -2.7711 1.5142 2.6483
H -0.3841 1.8293 3.1585
H -1.0179 3.3360 2.5239
H -0.1367 2.7110 0.2493
H 1.1485 2.8073 1.4406
H 0.9970 0.3533 1.8133
H 1.4619 0.7237 0.1693
H -0.1665 0.8526 -1.4798

Rotational constants (GHz): 1.055, 0.441, 0.382